Reaction thermochemistry, computed (gas phase, 298.15 K, machine-learned potential, ±3 kJ/mol):

reaction,type,ΔH (kJ/mol)
NS(=O)(=O)c1cccs1 + chlorine (ClCl) = NS(=O)(=O)c1cc(Cl)cs1 + hydrogen chloride (Cl),chlorination of the aromatic ring,-111
NS(=O)(=O)c1cccs1 + nitric acid (O[N+](=O)[O-]) = NS(=O)(=O)c1cc([N+](=O)[O-])cs1 + water (O),nitration of the aromatic ring with nitric acid,-112
NS(=O)(=O)c1cccs1 + nitric acid (O[N+](=O)[O-]) = NS(=O)(=O)c1ccc([N+](=O)[O-])s1 + water (O),nitration of the aromatic ring with nitric acid,-102
NS(=O)(=O)c1cccs1 + chlorine (ClCl) = NS(=O)(=O)c1ccc(Cl)s1 + hydrogen chloride (Cl),chlorination of the aromatic ring,-104
NS(=O)(=O)c1ccn[nH]1 + chlorine (ClCl) = NS(=O)(=O)c1[nH]ncc1Cl + hydrogen chloride (Cl),chlorination of the aromatic ring,-106
NS(=O)(=O)c1ccn[nH]1 + chlorine (ClCl) = NS(=O)(=O)c1cc(Cl)n[nH]1 + hydrogen chloride (Cl),chlorination of the aromatic ring,-111
NS(=O)(=O)c1ccn[nH]1 + nitric acid (O[N+](=O)[O-]) = NS(=O)(=O)c1[nH]ncc1[N+](=O)[O-] + water (O),nitration of the aromatic ring with nitric acid,-111
NS(=O)(=O)c1ccn[nH]1 + nitric acid (O[N+](=O)[O-]) = NS(=O)(=O)c1cc([N+](=O)[O-])n[nH]1 + water (O),nitration of the aromatic ring with nitric acid,-102
NS(=O)(=O)c1ccnc(F)c1Br + nitric acid (O[N+](=O)[O-]) = NS(=O)(=O)c1c([N+](=O)[O-])cnc(F)c1Br + water (O),nitration of the aromatic ring with nitric acid,-68
NS(=O)(=O)c1ccnc(F)c1Br + chlorine (ClCl) = NS(=O)(=O)c1cc(Cl)nc(F)c1Br + hydrogen chloride (Cl),chlorination of the aromatic ring,-118
NS(=O)(=O)c1ccnc(F)c1Br + hydrogen chloride (Cl) = NS(=O)(=O)c1ccnc(F)c1Cl + hydrogen bromide (Br),exchange of bromine for chlorine,6
NS(=O)(=O)c1ccnc(F)c1Br + chlorine (ClCl) = NS(=O)(=O)c1c(Cl)cnc(F)c1Br + hydrogen chloride (Cl),chlorination of the aromatic ring,-80
NS(=O)(=O)c1ccnc(F)c1Br + nitric acid (O[N+](=O)[O-]) = NS(=O)(=O)c1cc([N+](=O)[O-])nc(F)c1Br + water (O),nitration of the aromatic ring with nitric acid,-102